Calculated geometry (gas phase, Å, at the energy minimum)

23
C12H10O
H -0.670 -5.312 -2.260
H -1.916 -4.149 -0.127
C 0.830 -0.940 -1.509
H 1.051 -3.377 -3.169
C 0.076 2.384 1.273
C -0.979 3.512 3.161
C 1.004 2.362 0.169
H 0.514 4.354 1.877
H -0.521 1.506 1.479
O -0.736 -2.512 -0.573
H 1.570 -0.775 -2.283
C -1.740 3.577 4.098
C -0.523 -4.323 -1.864
C 1.216 1.321 -0.670
H -0.188 -0.145 0.139
C 0.207 -2.235 -1.520
C -0.075 3.465 2.067
C 0.372 -3.316 -2.337
C -1.164 -3.781 -0.800
H 1.577 3.268 0.010
H -2.410 3.626 4.920
C 0.555 0.041 -0.625
H 1.950 1.450 -1.457

Structure: C#C/C=C/C=C\C=C\c1ccco1